**Reaction energies, calculated (isolated molecules, 298.15 K, from a machine-learned potential, ±3 kJ/mol)**

| reaction | type | ΔH (kJ/mol) | Gibbs energy of reaction (kJ/mol) |
| --- | --- | --- | --- |
| CC(C)(C)CCO + CCC(C)=O (2-butanone) = CC(=O)CC(O)CC(C)(C)C + C (methane) | reverse of the exchange of groups with methane | -36.0 | -20.2 |
| CC(=O)CC(O)CC(C)O = CC(=O)CC(O)CC(C)=O + [H][H] (hydrogen) | reverse of the hydrogenation of the C=O bond | 58.2 | 16.2 |
| CC(O)(C#N)CC(O)CCO = CC(=O)CC(O)CCO + C#N (hydrogen cyanide) | reverse of the addition of hydrogen cyanide to the carbonyl group | 31.2 | -18.6 |
| CC(C)=O (acetone) + CC(O)CCl = CC(=O)CC(O)CCl + C (methane) | reverse of the exchange of groups with methane | -14.5 | -4.5 |